Bond dissociation enthalpy by substituent, calculated (isolated molecules, 298.15 K, machine-learned potential, ±2 kJ/mol)

substituent	molecule	product	bond dissociation enthalpy (kJ/mol)
bromo	CC(C)C(CBr)C(=O)O	CC(C)C([C]=O)CBr + [OH]	454.9
H	CC(C)C(C)C(=O)O	CC(C)C(C)[C]=O + [OH]	455.0
2-oxopropyl	CC(=O)CCC(C(=O)O)C(C)C	CC(=O)CCC([C]=O)C(C)C + [OH]	455.3
aminomethyl	CC(C)C(CCN)C(=O)O	CC(C)C([C]=O)CCN + [OH]	456.2
ethyl	CCCC(C(=O)O)C(C)C	CCCC([C]=O)C(C)C + [OH]	457.2
dimethylamino	CC(C)C(CN(C)C)C(=O)O	CC(C)C([C]=O)CN(C)C + [OH]	463.5